Proton affinities, computed (isolated molecules, 298.15 K, ±0.5 kcal/mol)

**C=Cc1ccc(OC)[nH]1**

ion formed	atom	proton affinity (kcal/mol)
C=Cc1ccc([OH+]C)[nH]1	O	181.8

**O=C(NCF)NCBr**

ion formed	atom	proton affinity (kcal/mol)
[OH+]=C(NCF)NCBr	O	206.9

**O=C(O)CC(=O)OP(=O)(O)O**

ion formed	atom	proton affinity (kcal/mol)
O=C(O)CC(=O)OP(O)(O)=[OH+]	O	207.0
O=C(O)CC(=[OH+])OP(=O)(O)O	O	195.7
O=C(CC(O)=[OH+])OP(=O)(O)O	O	195.5
O=C(O)CC(=O)OP(=O)(O)[OH2+]	O	176.7

**CSN1CCOC(S)C1**

ion formed	atom	proton affinity (kcal/mol)
CS[NH+]1CCOC(S)C1	N	216.4
C[SH+]N1CCOC(S)C1	S	198.6
CSN1CCOC([SH2+])C1	S	196.1
CSN1CC[OH+]C(S)C1	O	194.5

**NC(=O)c1cc[nH]c1Cl**

ion formed	atom	proton affinity (kcal/mol)
NC(=[OH+])c1cc[nH]c1Cl	O	219.2

**CC(=O)OC1CCCC(C=O)N1**

ion formed	atom	proton affinity (kcal/mol)
CC(=O)OC1CCCC(C=O)[NH2+]1	N	223.3

**C#CCCN(C)C(=O)C[N+](=O)[O-]**

ion formed	atom	proton affinity (kcal/mol)
C#CCCN(C)C(=[OH+])C[N+](=O)[O-]	O	211.4

**COc1cccnc1P(=O)(OC)OC**

ion formed	atom	proton affinity (kcal/mol)
COc1ccc[nH+]c1P(=O)(OC)OC	N	233.4
COc1cccnc1P(=[OH+])(OC)OC	O	226.8

**CC(C)c1nc(CC(B(O)O)C2(CN)CN2)cs1**

ion formed	atom	proton affinity (kcal/mol)
CC(C)c1nc(CC(B(O)O)C2(CN)C[NH2+]2)cs1	N	239.0
CC(C)c1nc(CC(B(O)O)C2(C[NH3+])CN2)cs1	N	231.2
CC(C)c1[nH+]c(CC(B(O)O)C2(CN)CN2)cs1	N	229.0

**C#CCC=COC(C)=O**

ion formed	atom	proton affinity (kcal/mol)
C#CCC=COC(C)=[OH+]	O	197.0
C#CCC=C[OH+]C(C)=O	O	184.1

**O=C(NC1CC1)c1cc(S)nnc1CCCc1cccnn1**

ion formed	atom	proton affinity (kcal/mol)
O=C(NC1CC1)c1cc(S)nnc1CCCc1cccn[nH+]1	N	240.5
O=C(NC1CC1)c1cc(S)n[nH+]c1CCCc1cccnn1	N	240.4
O=C(NC1CC1)c1cc(S)nnc1CCCc1ccc[nH+]n1	N	234.0
O=C(NC1CC1)c1cc(S)[nH+]nc1CCCc1cccnn1	N	233.7
[OH+]=C(NC1CC1)c1cc(S)nnc1CCCc1cccnn1	O	229.0
O=C(NC1CC1)c1cc([SH2+])nnc1CCCc1cccnn1	S	186.1

**COC(=O)C1C(=O)NC1OC**

ion formed	atom	proton affinity (kcal/mol)
COC(=O)C1C(=[OH+])NC1OC	O	208.0
COC(=[OH+])C1C(=O)NC1OC	O	207.0